Conformers of CC(=O)Nc1cccnc1C(F)(F)F, calculated (gas phase, atoms numbered as in the SMILES, hydrogens last, ±0.1 kcal/mol):

conformer	shape	energy above the lowest (kcal/mol)
1	C1-C2-N4-C5 176°; C2-N4-C5-C6 9°; N9-C10-C11-F12 -119°	0.00
2	C1-C2-N4-C5 0°; C2-N4-C5-C6 -49°; N9-C10-C11-F12 -124°	4.17
3	C1-C2-N4-C5 174°; C2-N4-C5-C6 -118°; N9-C10-C11-F12 -46°	6.15
4	C1-C2-N4-C5 -2°; C2-N4-C5-C6 -114°; N9-C10-C11-F12 -168°	7.12